**Reaction thermochemistry (computed, gas phase, 298.15 K, ±2 kJ/mol)**

reaction: type | ΔH (kJ/mol)
- C=NOC(=O)CO + hydrogen, [H][H] ⇌ CNOC(=O)CO: hydrogenation of the C=N bond | -87.4
- C=NOC(=O)CO ⇌ C=NOC(=O)C=O + hydrogen, [H][H]: loss of hydrogen from the alcohol | 111.1